Calculated positions (pm), molecules relaxed and distorted. Atoms in the order of the SMILES, hydrogens last

# C[S@@](=O)C(=N)CCN

321 zJ higher:
Positions:
C1 157.1 -222.3 23.0
S2 -10.7 -209.2 37.6
O3 -48.4 -264.5 170.5
C4 -23.2 -24.0 35.9
N5 -63.2 15.2 147.1
C6 -7.0 45.3 -79.1
C7 -42.8 187.1 -72.3
N8 -182.6 205.2 -62.0
H9 183.2 -180.6 -77.5
H10 208.2 -165.9 100.0
H11 182.9 -324.3 20.1
H12 -84.2 -46.7 222.0
H13 110.9 30.8 -115.7
H14 -64.4 -4.0 -161.0
H15 42.4 229.6 4.9
H16 3.2 235.0 -172.0
H17 -202.4 310.0 -53.9
H18 -197.1 186.6 41.3

Relaxed:
Positions:
C1 158.1 -226.7 14.2
S2 -20.1 -214.3 37.2
O3 -48.1 -253.5 177.5
C4 -25.1 -30.5 42.3
N5 -58.1 21.7 152.2
C6 3.1 44.2 -84.3
C7 -29.5 192.4 -73.7
N8 -172.9 210.8 -54.7
H9 184.8 -188.6 -84.2
H10 207.9 -170.9 93.2
H11 182.7 -332.4 20.9
H12 -72.2 -53.0 221.6
H13 108.7 31.2 -109.7
H14 -55.4 -0.6 -164.9
H15 31.3 236.2 6.1
H16 -0.9 240.2 -167.3
H17 -197.3 308.2 -66.7
H18 -196.9 185.9 40.4

# CO[C@@](C)(O)CSC

Relaxed:
Positions:
C1 20.0 -117.3 -186.4
O2 43.8 -41.8 -68.9
C3 -68.8 27.9 -18.7
C4 -125.3 125.8 -119.9
O5 -172.2 -60.5 14.3
C6 -17.9 101.3 105.3
S7 19.6 -6.1 245.3
C8 185.6 -63.1 203.9
H9 -71.7 -175.7 -177.7
H10 14.2 -53.3 -274.6
H11 104.6 -184.7 -197.4
H12 -167.1 72.6 -204.9
H13 -205.1 183.7 -74.0
H14 -47.1 193.1 -154.4
H15 -143.1 -107.2 94.0
H16 -96.1 168.4 140.5
H17 70.1 160.3 80.0
H18 251.9 22.2 191.0
H19 219.6 -122.0 288.8
H20 184.8 -123.6 113.9

1263 zJ higher:
Positions:
C1 22.1 -119.8 -182.7
O2 57.0 -61.0 -64.8
C3 -71.3 40.3 -18.3
C4 -134.5 106.8 -109.0
O5 -165.8 -67.1 3.2
C6 -11.2 88.4 105.3
S7 24.3 -23.8 255.9
C8 182.2 -63.6 205.2
H9 -72.9 -176.8 -170.7
H10 3.8 -55.5 -270.7
H11 91.1 -163.4 -195.7
H12 -171.3 71.2 -211.6
H13 -200.1 174.3 -61.0
H14 -49.7 186.9 -163.4
H15 -149.3 -132.4 97.3
H16 -104.9 183.1 146.4
H17 59.3 156.1 85.3
H18 262.3 21.8 203.7
H19 216.1 -108.2 290.8
H20 184.8 -111.8 117.4

# C=CC[C@@H](Cl)C#N

Relaxed:
Positions:
C1 209.0 40.2 -55.5
C2 79.3 66.6 -40.3
C3 -1.8 17.6 75.9
C4 -109.8 -80.7 30.8
Cl5 -201.6 -141.5 171.4
C6 -202.9 -18.9 -63.7
N7 -273.0 33.2 -139.3
H8 264.0 77.1 -140.6
H9 263.2 -18.4 17.5
H10 27.2 125.7 -114.6
H11 -50.8 100.5 127.0
H12 61.8 -33.8 147.9
H13 -64.7 -167.6 -16.5

45 zJ higher:
Positions:
C1 213.4 43.2 -62.2
C2 79.3 66.6 -40.3
C3 -1.8 17.6 75.9
C4 -109.8 -80.7 30.8
Cl5 -201.6 -141.5 171.4
C6 -202.9 -18.9 -63.7
N7 -273.0 33.2 -139.3
H8 264.0 77.1 -140.6
H9 263.2 -18.4 17.5
H10 27.2 125.7 -114.6
H11 -50.8 100.5 127.0
H12 61.8 -33.8 147.9
H13 -64.7 -167.6 -16.5

# N[C@@H](CC=O)Cc1ccc(F)cc1

Relaxed:
Positions:
N1 -89.1 172.7 88.4
C2 -6.1 61.6 134.8
C3 -27.5 45.5 284.3
C4 69.2 -47.1 352.4
O5 161.9 -102.4 298.2
C6 -46.6 -65.2 59.5
C7 -16.4 -55.7 -87.5
C8 114.2 -74.1 -133.3
C9 145.7 -61.4 -268.0
C10 44.3 -29.8 -356.7
F11 73.8 -17.3 -487.3
C12 -86.4 -11.2 -315.6
C13 -115.7 -24.4 -180.2
H14 -57.5 259.7 129.4
H15 -79.4 182.9 -12.0
H16 100.8 78.1 117.2
H17 -129.3 11.1 305.2
H18 -18.9 142.2 335.1
H19 51.4 -62.0 460.4
H20 7.0 -149.7 102.4
H21 -153.6 -80.8 74.7
H22 192.2 -99.3 -62.6
H23 246.2 -75.8 -304.6
H24 -162.6 12.8 -388.3
H25 -217.5 -10.3 -146.2

601 zJ higher:
Positions:
N1 -64.5 169.1 85.3
C2 -13.9 63.0 140.9
C3 -23.5 56.9 282.4
C4 67.5 -46.9 344.1
O5 155.5 -105.6 297.3
C6 -37.8 -64.9 56.9
C7 -19.4 -58.5 -85.6
C8 120.5 -67.9 -132.2
C9 141.5 -70.4 -270.0
C10 44.3 -39.4 -353.1
F11 69.8 -1.1 -480.9
C12 -94.2 -10.7 -311.8
C13 -111.4 -16.0 -180.4
H14 -63.1 260.8 127.5
H15 -73.8 179.6 -14.0
H16 78.3 76.2 110.2
H17 -132.7 10.9 308.2
H18 -30.4 145.5 334.4
H19 56.8 -60.1 461.9
H20 4.7 -148.2 97.9
H21 -148.2 -93.1 72.1
H22 203.8 -99.7 -77.2
H23 246.0 -68.5 -312.7
H24 -167.1 17.3 -387.4
H25 -215.2 -13.5 -141.7

# O=C(O)c1ccc(-c2ccc(Cl)cc2)s1

Relaxed:
Positions:
O1 70.5 -242.8 -401.4
C2 -23.2 -169.9 -380.0
O3 -120.8 -147.2 -470.3
C4 -44.8 -96.1 -255.5
C5 -147.4 -11.1 -222.7
C6 -132.9 42.3 -92.9
C7 -19.6 -2.7 -28.9
C8 27.2 32.3 105.4
C9 -64.6 68.9 204.4
C10 -22.0 103.9 331.7
C11 113.8 101.4 361.0
Cl12 167.2 144.4 519.7
C13 206.9 64.6 264.9
C14 163.2 30.5 137.7
S15 68.8 -111.7 -128.1
H16 -97.3 -199.5 -548.0
H17 -228.2 11.7 -290.4
H18 -201.1 113.3 -48.7
H19 -170.3 68.1 182.2
H20 -93.1 131.8 408.0
H21 312.1 63.8 289.3
H22 235.9 3.9 62.1

1470 zJ higher:
Positions:
O1 66.7 -235.5 -397.6
C2 -17.0 -170.3 -388.1
O3 -124.6 -134.6 -477.0
C4 -33.1 -86.7 -255.0
C5 -157.5 -4.4 -216.0
C6 -119.3 40.6 -90.8
C7 -14.7 -11.0 -36.2
C8 22.3 52.0 103.4
C9 -70.4 53.3 203.1
C10 -20.6 109.7 326.8
C11 115.7 104.9 373.5
Cl12 163.2 146.6 532.1
C13 209.9 62.7 259.0
C14 176.2 34.3 150.5
S15 56.8 -112.2 -142.2
H16 -96.7 -200.2 -545.7
H17 -227.9 12.4 -284.5
H18 -216.8 118.2 -51.5
H19 -162.1 67.3 181.9
H20 -85.9 137.2 405.5
H21 301.5 72.2 282.4
H22 233.1 -0.3 53.5

# C=C[C@@H](C=O)/C=C/C#N

Relaxed:
Positions:
C1 -151.5 -86.8 -171.5
C2 -108.5 -57.8 -48.9
C3 -33.2 67.1 -13.5
C4 -123.0 156.7 70.9
O5 -93.7 199.4 179.6
C6 98.3 43.1 54.2
C7 164.9 -72.6 47.1
C8 291.4 -90.5 111.4
N9 393.9 -107.2 162.4
H10 -131.3 -21.0 -255.1
H11 -207.5 -177.0 -191.5
H12 -129.3 -125.6 33.3
H13 -15.9 123.5 -106.1
H14 -220.1 180.3 24.3
H15 139.4 125.5 111.1
H16 126.2 -157.2 -7.9

144 zJ higher:
Positions:
C1 -151.3 -78.8 -167.4
C2 -112.5 -60.5 -51.9
C3 -37.5 72.1 -16.3
C4 -118.4 157.7 68.2
O5 -92.3 200.0 176.6
C6 98.5 46.6 50.7
C7 164.8 -75.7 47.4
C8 290.3 -96.0 113.5
N9 389.6 -103.4 162.9
H10 -129.6 -19.0 -252.7
H11 -207.2 -175.5 -193.9
H12 -135.6 -127.9 32.4
H13 -19.2 124.0 -108.7
H14 -221.3 179.7 22.5
H15 139.1 126.0 110.1
H16 121.2 -158.1 -4.2

# NCCC(=O)OP(=O)(O)O

173 zJ higher:
Positions:
N1 127.5 122.3 6.3
C2 -6.0 184.1 -37.6
C3 -115.8 94.2 -11.1
C4 -115.5 -25.1 -111.6
O5 -145.8 -21.7 -217.3
O6 -84.3 -157.7 -60.2
P7 26.4 -182.7 56.7
O8 1.8 -116.6 184.5
O9 161.4 -132.6 -11.7
O10 31.2 -337.4 52.6
H11 196.9 194.5 -17.5
H12 118.8 121.3 112.1
H13 -2.5 200.2 -145.4
H14 -33.3 274.7 11.7
H15 -116.8 57.3 97.3
H16 -216.2 142.0 -36.5
H17 158.4 -37.9 -15.8
H18 9.0 -373.8 138.3

Relaxed:
Positions:
N1 122.9 128.9 9.9
C2 -5.1 183.8 -37.8
C3 -120.6 87.9 -9.7
C4 -120.5 -29.9 -104.6
O5 -153.0 -21.2 -219.1
O6 -85.6 -153.4 -54.7
P7 29.0 -180.4 54.8
O8 1.6 -120.9 185.2
O9 160.3 -137.5 -16.4
O10 35.7 -336.9 51.0
H11 198.4 191.3 -15.4
H12 121.5 123.9 111.3
H13 2.6 200.7 -145.1
H14 -27.8 279.5 9.5
H15 -118.9 55.0 93.9
H16 -213.9 140.5 -29.4
H17 162.1 -37.3 -19.3
H18 11.0 -373.9 136.1

# Nc1ccc([C@@](N)(O)CO)cc1

Relaxed:
Positions:
N1 78.8 362.5 -138.0
C2 59.5 230.5 -97.0
C3 -50.0 157.1 -143.3
C4 -72.5 28.0 -97.9
C5 13.2 -31.8 -5.2
C6 -16.0 -172.0 45.8
N7 -39.6 -259.5 -65.8
O8 91.1 -220.9 125.7
C9 -142.0 -171.1 132.5
O10 -118.8 -101.0 253.7
C11 122.0 41.7 40.7
C12 145.1 171.2 -4.4
H13 39.2 383.9 -228.1
H14 174.1 394.3 -131.7
H15 -117.7 201.6 -215.2
H16 -156.8 -27.9 -136.1
H17 37.8 -254.0 -130.6
H18 -44.3 -355.0 -32.4
H19 74.1 -189.7 215.4
H20 -166.4 -273.5 160.7
H21 -225.2 -128.6 76.4
H22 -107.0 -8.2 231.4
H23 190.7 -3.6 110.7
H24 230.6 226.5 32.5

363 zJ higher:
Positions:
N1 73.3 364.4 -144.7
C2 55.9 227.3 -98.1
C3 -53.5 157.4 -150.3
C4 -73.2 21.1 -94.0
C5 12.7 -27.5 -7.1
C6 -11.4 -179.8 45.9
N7 -39.8 -256.7 -62.3
O8 92.4 -215.8 125.9
C9 -146.6 -174.4 133.1
O10 -118.7 -104.4 253.1
C11 128.8 40.1 35.9
C12 150.6 168.2 -4.4
H13 43.3 383.7 -223.6
H14 174.3 396.0 -138.5
H15 -114.5 201.1 -216.3
H16 -157.4 -28.1 -133.8
H17 30.8 -248.2 -127.5
H18 -43.4 -363.1 -37.7
H19 73.7 -192.7 215.5
H20 -170.8 -276.7 164.4
H21 -225.5 -129.1 74.5
H22 -103.6 -6.8 236.7
H23 189.5 3.5 107.7
H24 226.2 227.1 31.3